## Calculated reaction thermochemistry (gas phase, 298.15 K, ±0.03 eV)

| reaction | type | heat of reaction (eV) |
| --- | --- | --- |
| O=S(=O)(Nc1ccoc1)c1cnsn1 + chlorine, ClCl -> O=S(=O)(Nc1cocc1Cl)c1cnsn1 + hydrogen chloride, Cl | chlorination of the aromatic ring | -1.137 |
| O=S(=O)(Nc1ccoc1)c1cnsn1 + chlorine, ClCl -> O=S(=O)(Nc1coc(Cl)c1)c1cnsn1 + hydrogen chloride, Cl | chlorination of the aromatic ring | -1.127 |
| NCC1CCCC(CO)N1 + chlorine, ClCl -> NCC1CCCC(C(O)Cl)N1 + hydrogen chloride, Cl | chlorination of a saturated carbon | -1.488 |
| NCC1CCCC(CO)N1 -> C=C1CCCC(CN)N1 + water, O | loss of water | 0.224 |
| CBC(F)F + chlorine, ClCl -> CBC(F)(F)Cl + hydrogen chloride, Cl | chlorination of a saturated carbon | -1.520 |
| CBC(F)F + chlorine, ClCl -> FC(F)BCCl + hydrogen chloride, Cl | chlorination of a saturated carbon | -1.032 |
| CN(C)c1ccc(O)cc1 + nitric acid, O[N+](=O)[O-] -> CN(C)c1ccc(O)c([N+](=O)[O-])c1 + water, O | nitration of the aromatic ring with nitric acid | -1.518 |
| CN(C)c1ccc(O)cc1 + chlorine, ClCl -> CN(C)c1ccc(O)c(Cl)c1 + hydrogen chloride, Cl | chlorination of the aromatic ring | -1.356 |